Proton affinities (calculated, isolated molecules, 298.15 K, machine-learned potential, ±0.5 kcal/mol)

CN(C)C=CC#N

ion formed	atom	proton affinity (kcal/mol)
CN(C)C=CC#[NH+]	N	214.0
C[NH+](C)C=CC#N	N	206.5

C=CC(C)NC=CC(F)(F)F

ion formed	atom	proton affinity (kcal/mol)
C=CC(C)[NH2+]C=CC(F)(F)F	N	207.6

C1=CC(C2CC2)C=CN1

ion formed	atom	proton affinity (kcal/mol)
C1=CC(C2CC2)C=C[NH2+]1	N	210.4

C=CC=C(C=O)C(=O)OC

ion formed	atom	proton affinity (kcal/mol)
C=CC=C(C=O)C(=[OH+])OC	O	212.6
C=CC=C(C=[OH+])C(=O)OC	O	207.9